Distorted molecules, calculated positions (bohr) and forces (hartree/bohr, ±0.00018). Atoms in the order of the SMILES, hydrogens last

N#C[C@H](Cc1ccccc1)c1ccc(Cl)cc1:

Energy above the relaxed shape: 0.0186 hartree

atom  x (bohr)  y (bohr)  z (bohr)  Fx (hartree/bohr)  Fy (hartree/bohr)  Fz (hartree/bohr)
N1    3.233     -3.623    6.836     -0.0001            0.0000             -0.0001
C2    2.564     -2.306    5.226     0.0000             0.0000             -0.0001
C3    1.619     -0.672    3.196     -0.0002            -0.0001            0.0002
C4    -1.278    -0.353    3.499     -0.0001            -0.0004            0.0006
C5    -2.333    1.472     1.600     0.0001             0.0000             -0.0001
C6    -2.150    4.069     2.012     -0.0001            0.0000             -0.0003
C7    -3.030    5.776     0.219     0.0000             0.0001             0.0000
C8    -4.107    4.899     -2.013    -0.0001            0.0010             -0.0002
C9    -4.300    2.316     -2.438    -0.0004            -0.0008            -0.0009
C10   -3.415    0.614     -0.642    0.0001             0.0001             0.0005
C11   2.316     -1.690    0.618     -0.0026            -0.0162            0.0057
C12   2.259     -4.273    0.112     -0.0012            0.0164             0.0099
C13   2.756     -5.175    -2.302    -0.0069            -0.0535            0.0158
C14   3.310     -3.729    -4.262    0.0078             0.1325             0.0057
Cl15  3.943     -4.580    -7.226    0.0041             -0.0169            -0.0226
C16   3.394     -0.890    -3.750    -0.0042            -0.0531            0.0018
C17   2.889     -0.014    -1.328    0.0046             -0.0021            -0.0209
H18   2.497     1.179     3.438     0.0001             0.0000             0.0000
H19   -1.659    0.302     5.417     0.0000             -0.0001            -0.0004
H20   -2.158    -2.205    3.285     0.0003             0.0003             0.0000
H21   -1.326    4.760     3.754     0.0000             0.0000             0.0002
H22   -2.887    7.783     0.568     0.0000             0.0001             0.0000
H23   -4.800    6.223     -3.406    0.0002             -0.0002            0.0003
H24   -5.137    1.622     -4.168    0.0002             0.0002             0.0004
H25   -3.551    -1.397    -0.987    0.0000             -0.0002            -0.0001
H26   1.848     -5.598    1.615     0.0002             -0.0002            -0.0006
H27   2.727     -7.177    -2.699    -0.0021            -0.0052            0.0070
H28   3.840     0.408     -5.261    0.0002             -0.0023            -0.0016
H29   2.924     1.997     -0.959    0.0001             0.0004             -0.0005

C=CCC(=O)OC(=O)CB(O)O:

Energy above the relaxed shape: 0.0104 hartree

atom  x (bohr)  y (bohr)  z (bohr)  Fx (hartree/bohr)  Fy (hartree/bohr)  Fz (hartree/bohr)
C1    -5.505    -0.887    4.290     0.0609             -0.0881            -0.0788
C2    -2.971    -1.463    4.132     -0.0376            0.0190             0.0131
C3    -1.790    -3.375    2.397     -0.0062            0.0013             0.0007
C4    -0.085    -2.129    0.494     0.0000             0.0010             -0.0008
O5    -0.347    -2.254    -1.769    -0.0001            -0.0002            0.0007
O6    1.805     -0.869    1.626     0.0000             -0.0002            0.0000
C7    3.412     0.691     0.128     -0.0003            0.0002             -0.0003
O8    5.619     0.333     0.288     0.0004             -0.0002            0.0001
C9    2.138     2.758     -1.311    -0.0002            -0.0002            0.0002
B10   2.581     2.548     -4.291    -0.0002            -0.0006            0.0000
O11   1.902     0.502     -5.659    0.0002             0.0001             0.0000
O12   3.647     4.575     -5.448    0.0001             0.0004             0.0002
H13   -6.743    -2.002    2.970     0.0073             0.0170             0.0183
H14   -6.222    0.392     5.461     -0.0275            0.0509             0.0470
H15   -1.701    -0.434    5.361     0.0031             -0.0008            -0.0004
H16   -0.636    -4.695    3.482     -0.0001            0.0001             0.0005
H17   -3.218    -4.425    1.361     0.0000             -0.0002            -0.0002
H18   0.123     2.803     -0.893    0.0002             0.0001             -0.0001
H19   2.988     4.517     -0.664    0.0000             0.0002             0.0001
H20   1.116     -0.780    -4.625    0.0000             0.0000             0.0000
H21   3.820     4.304     -7.234    -0.0001            -0.0001            -0.0003